**Tautomers, computed (gas phase, 298.15 K, ±0.011 to 0.03 eV)**

tautomer A                         tautomer B                         ΔH (A to B) (eV)  ΔG (A to B) (eV)
CSCC(O)CC=O                        CSCC(O)C=CO                        0.302             0.337
O=[N+]([O-])CC(F)CCF               [O-][N+](O)=CC(F)CCF               0.536             0.524
O=C(O)CC1C(=O)NC1Cc1ccccc1         O=C1NC(Cc2ccccc2)C1C=C(O)O         0.882             0.923
O=C(O)CC1C(=O)NC1Cc1ccccc1         O=C(O)CC1=C(O)NC1Cc1ccccc1         1.173             1.199
O=C(O)CC1C(=O)NC1Cc1ccccc1         OC(O)=CC1C(O)=NC1Cc1ccccc1         1.816             1.841
O=C(O)CC1C(=O)NC1Cc1ccccc1         O=C(O)CC1C(O)=NC1Cc1ccccc1         0.701             0.737
CN(C)CC(=O)n1ccc(F)c1              CN(C)C=C(O)n1ccc(F)c1              0.631             0.620
C#Cc1c[nH]c2cc(C=O)ccc12           C#CC1=c2ccc(=CO)cc2N=C1            1.254             1.254
C#Cc1c[nH]c2cc(C=O)ccc12           C#CC1C=Nc2cc(C=O)ccc21             0.748             0.740
C#Cc1c[nH]c2cc(C=O)ccc12           C#CC1=C2C=CC(C=O)C=C2N=C1          1.578             1.549
CC(C)CC(=O)c1cccc(F)c1             CC(C)C=C(O)c1cccc(F)c1             0.479             0.462
NC(Br)C(=O)NCC(F)(F)F              N=C(Br)C(O)NCC(F)(F)F              0.968             0.996
NC(Br)C(=O)NCC(F)(F)F              NC(Br)=C(O)NCC(F)(F)F              0.971             0.997
NC(Br)C(=O)NCC(F)(F)F              NC(Br)C(O)=NCC(F)(F)F              0.561             0.571
O=[N+]([O-])CF                     [O-][N+](O)=CF                     0.712             0.708
O=C1CC(S)N1                        OC1=NC(S)C1                        0.673             0.685
O=C1CC(S)N1                        OC1=CC(S)N1                        1.317             1.333
C=CC(NC=CC)c1ccc(Cl)cc1            C=CC(N=CCC)c1ccc(Cl)cc1            -0.162            -0.174
[N-]=[N+]=NC(=O)CC(=O)OCCc1ccccc1  [N-]=[N+]=NC(O)=CC(=O)OCCc1ccccc1  0.260             0.293
[N-]=[N+]=NC(=O)CC(=O)OCCc1ccccc1  [N-]=[N+]=NC(=O)C=C(O)OCCc1ccccc1  0.362             0.392
Cc1nc(C(=O)O)cs1                   C=C1NC(C(=O)O)=CS1                 0.919             0.910